Tautomeric equilibria (calculated, gas phase, 298.15 K, machine-learned potential, ±0.6 kcal/mol)

tautomer A	tautomer B	ΔH (A to B) (kcal/mol)	ΔG (A to B) (kcal/mol)
CSC(N)C(=O)NCCO	CSC(=N)C(O)NCCO	22.3	21.8
CSC(N)C(=O)NCCO	CSC(N)C(O)=NCCO	15.8	15.1
CSC(N)C(=O)NCCO	CSC(N)=C(O)NCCO	24.4	23.9
CSC(N)C(=O)NCCc1ccccc1	CSC(=N)C(O)NCCc1ccccc1	20.7	21.2
CSC(N)C(=O)NCCc1ccccc1	CSC(N)C(O)=NCCc1ccccc1	14.5	15.3
CSC(N)C(=O)NCCc1ccccc1	CSC(N)=C(O)NCCc1ccccc1	23.2	23.0